Calculated reaction energies (gas phase, 298.15 K, machine-learned potential, ±2 kJ/mol)

reaction,type,reaction enthalpy (kJ/mol),Gibbs energy of reaction (kJ/mol)
OCCCCCBr + chlorine (ClCl) → OCCCCC(Cl)Br + hydrogen chloride (Cl),chlorination of a saturated carbon,-113,-108